Enthalpies of isomers, calculated (isolated molecules, 298.15 K, ±1.2 kJ/mol)

**C8H11NO4**

| isomer | relative enthalpy (kJ/mol) |
| --- | --- |
| O=C(/C=C/C1CCC1)OC[N+](=O)[O-] | 0 |
| O=C(/C=C\C1CCC1)OC[N+](=O)[O-] | 7 |

**C8H13N9O6S**

| isomer | relative enthalpy (kJ/mol) |
| --- | --- |
| NCOC(=O)n1nnnc1[C@@](S)(/C=N/O)C/C(=N\O)NOC(N)=O | 0 |
| NCOC(=O)n1nnnc1[C@@](S)(/C=N/O)C/C(=N/O)NOC(N)=O | 7 |
| NCOC(=O)n1nnnc1[C@@](S)(/C=N\O)C/C(=N\O)NOC(N)=O | 12 |
| NCOC(=O)n1nnnc1[C@@](S)(/C=N\O)C/C(=N/O)NOC(N)=O | 20 |